# Enthalpies of isomers (calculated, isolated molecules, 298.15 K)

## C8H10O5 (±2 kJ/mol)

isomer: relative enthalpy (kJ/mol)
O=C(O)[C@H]1CCC(=O)[C@H](C(=O)O)C1: 0
CC(=O)CCC(=O)OC(=O)CC=O: 113
COC(=O)C(=O)CC(=O)CC(C)=O: 158
C=C[C@H](O/C=C/C(=O)O)C(=O)OC: 211
O=C(O)COCOCc1ccco1: 229
CC#CCOC(=O)OCOC(C)=O: 242

## C10H7ClF6 (±3 kJ/mol)

FC(F)(F)C[C@H](Cl)c1ccc(C(F)(F)F)cc1: 0
FC(F)(F)c1ccc(C[C@H](Cl)C(F)(F)F)cc1: 6

## C12H12N6O3 (±1.3 kJ/mol)

O=C(N[C@H]1C[C@H]2COO[C@H]2C1)c1ncnc2ncnnc12: 0
O=C(N[C@H]1C[C@@H]2COO[C@@H]2C1)c1ncnc2ncnnc12: 11
O=C(N[C@H]1C[C@@H]2COO[C@H]2C1)c1ncnc2ncnnc12: 74
O=C(N[C@H]1C[C@H]2COO[C@@H]2C1)c1ncnc2ncnnc12: 75

## C10H17BrN2O3S (±1.1 kJ/mol)

N[C@H](C=O)[C@H]1[C@H](Br)NC[C@H](S)CC[C@@H]1C(=O)O: 0
N[C@H](C=O)[C@H]1[C@H](C(=O)O)CC[C@@H](S)CN[C@H]1Br: 11
N[C@H](C=O)[C@H]1[C@@H](Br)NC[C@@H](S)CC[C@@H]1C(=O)O: 13
N[C@H](C=O)[C@H]1[C@@H](Br)NC[C@@H](S)CC[C@H]1C(=O)O: 18

## C11H18O2 (±1 kJ/mol)

CC(=O)C[C@H]1CC[C@H](C(C)C)C1=O: 0
CC(=O)C[C@H]1CC[C@@H](C(C)C)C1=O: 3

## C13H17N3 (±1.1 kJ/mol)

[N-]=[N+]=N[C@H]1CCC[C@@H](Cc2ccccc2)C1: 0
[N-]=[N+]=N[C@H]1CCC[C@H](Cc2ccccc2)C1: 0

## C12H12N2O (±1 kJ/mol)

CC[C@H]1NC(=O)[C@@H]1c1ccc(C#N)cc1: 0
CC[C@H]1NC(=O)[C@H]1c1ccc(C#N)cc1: 2

## C10H12FNS (±1 kJ/mol)

C=C[C@H](CF)N/C=C\c1cccs1: 0
C=C[C@H](CF)N/C=C/c1cccs1: 3